Effects of one substituent, computed (gas phase, 298.15 K, machine-learned potential, ±2 kJ/mol):

Addition of hydrogen bromide to the C=C bond with Br

| substituent | molecule | product | reaction enthalpy (kJ/mol) |
| --- | --- | --- | --- |
| aminomethyl | NCC1C=C1 | NCC1CC1Br | -171 |
| propargyl | C#CCC1C=C1 | C#CCC1CC1Br | -169 |
| methylsulfinyl | CS(=O)C1C=C1 | CS(=O)C1CC1Br | -168 |
| methoxycarbonyl | COC(=O)C1C=C1 | COC(=O)C1CC1Br | -168 |
| 4-nitrophenyl | O=[N+]([O-])c1ccc(C2C=C2)cc1 | O=[N+]([O-])c1ccc(C2CC2Br)cc1 | -167 |
| carbamoyl | NC(=O)C1C=C1 | NC(=O)C1CC1Br | -167 |
| fluoromethyl | FCC1C=C1 | FCC1CC1Br | -164 |
| ethynyl | C#CC1C=C1 | C#CC1CC1Br | -164 |
| methylsulfonyl | CS(=O)(=O)C1C=C1 | CS(=O)(=O)C1CC1Br | -161 |
| formyl | O=CC1C=C1 | O=CC1CC1Br | -160 |
| phenoxy | C1=CC1Oc1ccccc1 | BrC1CC1Oc1ccccc1 | -149 |
| nitro | O=[N+]([O-])C1C=C1 | O=[N+]([O-])C1CC1Br | -140 |

Bond dissociation enthalpy

| substituent | molecule | product | bond dissociation enthalpy (kJ/mol) |
| --- | --- | --- | --- |
| dimethylamino | CN(C)c1ccc2cccc(C#N)c2c1 | CN(C)c1ccc2cc[c]c(C#N)c2c1 + [H] | 477 |
| amino | N#Cc1cccc2ccc(N)cc12 | N#Cc1[c]ccc2ccc(N)cc12 + [H] | 478 |
| isopropyl | CC(C)c1ccc2cccc(C#N)c2c1 | CC(C)c1ccc2cc[c]c(C#N)c2c1 + [H] | 479 |
| hydroxy | N#Cc1cccc2ccc(O)cc12 | N#Cc1[c]ccc2ccc(O)cc12 + [H] | 479 |
| ethyl | CCc1ccc2cccc(C#N)c2c1 | CCc1ccc2cc[c]c(C#N)c2c1 + [H] | 479 |
| methyl | Cc1ccc2cccc(C#N)c2c1 | Cc1ccc2cc[c]c(C#N)c2c1 + [H] | 479 |
| vinyl | C=Cc1ccc2cccc(C#N)c2c1 | C=Cc1ccc2cc[c]c(C#N)c2c1 + [H] | 479 |
| H | N#Cc1cccc2ccccc12 | N#Cc1[c]ccc2ccccc12 + [H] | 479 |
| ethynyl | C#Cc1ccc2cccc(C#N)c2c1 | C#Cc1ccc2cc[c]c(C#N)c2c1 + [H] | 479 |
| formyl | N#Cc1cccc2ccc(C=O)cc12 | N#Cc1[c]ccc2ccc(C=O)cc12 + [H] | 480 |
| trifluoromethyl | N#Cc1cccc2ccc(C(F)(F)F)cc12 | N#Cc1[c]ccc2ccc(C(F)(F)F)cc12 + [H] | 480 |
| methylsulfonyl | CS(=O)(=O)c1ccc2cccc(C#N)c2c1 | CS(=O)(=O)c1ccc2cc[c]c(C#N)c2c1 + [H] | 480 |

| substituent | molecule | product | bond dissociation enthalpy (kJ/mol) |
| --- | --- | --- | --- |
| isopropyl | CC(C)c1ccc2cc(Br)oc2c1 | CC(C)c1c[c]c2cc(Br)oc2c1 + [H] | 475 |
| ethyl | CCc1ccc2cc(Br)oc2c1 | CCc1c[c]c2cc(Br)oc2c1 + [H] | 475 |
| cyclopropyl | Brc1cc2ccc(C3CC3)cc2o1 | Brc1cc2[c]cc(C3CC3)cc2o1 + [H] | 475 |
| benzyl | Brc1cc2ccc(Cc3ccccc3)cc2o1 | Brc1cc2[c]cc(Cc3ccccc3)cc2o1 + [H] | 475 |
| hydroxymethyl | OCc1ccc2cc(Br)oc2c1 | OCc1c[c]c2cc(Br)oc2c1 + [H] | 475 |
| phenyl | Brc1cc2ccc(-c3ccccc3)cc2o1 | Brc1cc2[c]cc(-c3ccccc3)cc2o1 + [H] | 475 |
| methoxy | COc1ccc2cc(Br)oc2c1 | COc1c[c]c2cc(Br)oc2c1 + [H] | 476 |
| acetamido | CC(=O)Nc1ccc2cc(Br)oc2c1 | CC(=O)Nc1c[c]c2cc(Br)oc2c1 + [H] | 476 |
| carbamoyl | NC(=O)c1ccc2cc(Br)oc2c1 | NC(=O)c1c[c]c2cc(Br)oc2c1 + [H] | 477 |
| ethynyl | C#Cc1ccc2cc(Br)oc2c1 | C#Cc1c[c]c2cc(Br)oc2c1 + [H] | 477 |
| methoxycarbonyl | COC(=O)c1ccc2cc(Br)oc2c1 | COC(=O)c1c[c]c2cc(Br)oc2c1 + [H] | 477 |
| trifluoromethyl | FC(F)(F)c1ccc2cc(Br)oc2c1 | FC(F)(F)c1c[c]c2cc(Br)oc2c1 + [H] | 478 |